A relaxed molecule: calculated positions (bohr); atoms in the order of the SMILES, hydrogens last

## OC[C@@H](O)/C=C\c1ccc(F)cc1

| atom | x (bohr) | y (bohr) | z (bohr) |
| --- | --- | --- | --- |
| O1 | -0.989 | 6.119 | -3.603 |
| C2 | 0.972 | 4.878 | -2.293 |
| C3 | 1.006 | 2.072 | -2.882 |
| O4 | 1.346 | 1.947 | -5.564 |
| C5 | 3.121 | 0.730 | -1.572 |
| C6 | 2.941 | -0.953 | 0.311 |
| C7 | 0.638 | -1.816 | 1.608 |
| C8 | 0.471 | -4.355 | 2.336 |
| C9 | -1.665 | -5.297 | 3.528 |
| C10 | -3.639 | -3.655 | 4.021 |
| F11 | -5.713 | -4.548 | 5.178 |
| C12 | -3.535 | -1.124 | 3.390 |
| C13 | -1.381 | -0.215 | 2.190 |
| H14 | -0.850 | 5.594 | -5.337 |
| H15 | 2.821 | 5.673 | -2.778 |
| H16 | 0.652 | 5.175 | -0.284 |
| H17 | -0.822 | 1.260 | -2.380 |
| H18 | 1.123 | 0.228 | -6.087 |
| H19 | 4.978 | 1.141 | -2.335 |
| H20 | 4.673 | -1.853 | 0.935 |
| H21 | 2.037 | -5.609 | 1.941 |
| H22 | -1.813 | -7.258 | 4.074 |
| H23 | -5.099 | 0.102 | 3.851 |
| H24 | -1.263 | 1.775 | 1.754 |

Bonds of each atom but hydrogen, with their lengths:
O1: C2 2.665, H14 1.817
C2: O1 2.665, C3 2.867, H15 2.070, H16 2.056
C3: C2 2.867, O4 2.706, C5 2.827, H17 2.062
O4: C3 2.706, H18 1.811
C5: C3 2.827, C6 2.532, H19 2.049
C6: C5 2.532, C7 2.780, H20 2.049
C7: C6 2.780, C8 2.647, C13 2.642
C8: C7 2.647, C9 2.621, H21 2.045
C9: C8 2.621, C10 2.615, H22 2.041
C10: C9 2.615, F11 2.537, C12 2.611
F11: C10 2.537
C12: C10 2.611, C13 2.628, H23 2.040
C13: C7 2.642, C12 2.628, H24 2.041

C3 [C@@H]: H17, O4, C5 clockwise seen from C2
C5=C6 Z: C3 and C7 on the same side